## Enthalpies of isomers (computed, gas phase, 298.15 K, from a machine-learned potential, ±0.2 kcal/mol)

### C5H11BClNO2

| isomer | enthalpy above the lowest of these (kcal/mol) |
| --- | --- |
| C[C@@]1(Cl)NCC[C@H]1B(O)O | 2.2 |
| C[C@@]1(Cl)NCC[C@@H]1B(O)O | 0.0 |

### C4H10N2O3S

| isomer | enthalpy above the lowest of these (kcal/mol) |
| --- | --- |
| C[S@@](=O)N[C@H](CN)C(=O)O | 1.1 |
| C[S@@](=O)N[C@@H](CN)C(=O)O | 0.0 |